Conformers, calculated (gas phase, atoms numbered as in the SMILES, hydrogens last, machine-learned potential, ±0.004 eV)

**NCc1nnc(NS(=O)(=O)[C@@H]2NCC[C@H]3CCCC[C@H]32)[nH]1**

conformer: shape | relative energy (eV)
1: H22-N1-C2-C3 -167°; N1-C2-C3-N4 -146°; N5-C6-N7-S8 130°; C6-N7-S8-O9 48°; N7-S8-C11-N12 -165°; S8 on C11 axial; C16 on C15 equatorial; C19 on C20 axial; C14 on C15 axial; C11 on C20 equatorial; hydrogen bond N21-H···O9 2.27 Å | 0.000
2: H22-N1-C2-C3 74°; N1-C2-C3-N4 -148°; N5-C6-N7-S8 109°; C6-N7-S8-O9 -177°; N7-S8-C11-N12 -51° | 0.154
3: H22-N1-C2-C3 168°; N1-C2-C3-N4 148°; N5-C6-N7-S8 129°; C6-N7-S8-O9 48°; N7-S8-C11-N12 -161° | 0.222
4: H22-N1-C2-C3 170°; N1-C2-C3-N4 147°; N5-C6-N7-S8 125°; C6-N7-S8-O9 -178°; N7-S8-C11-N12 71° | 0.257
5: H22-N1-C2-C3 74°; N1-C2-C3-N4 -145°; N5-C6-N7-S8 -126°; C6-N7-S8-O9 174°; N7-S8-C11-N12 -165° | 0.275

**NCc1nnc(O)cc1N[C@@H]1CC[C@@H](S(N)(=O)=O)NC1**

1: H21-N1-C2-C3 -58°; N1-C2-C3-N4 -1°; N5-C6-O7-H25 0°; C8-C9-N10-C11 -15°; C9-N10-C11-C12 -67°; N10 on C11 axial; S15 on C14 axial | 0.000
2: H21-N1-C2-C3 177°; N1-C2-C3-N4 126°; N5-C6-O7-H25 0°; C8-C9-N10-C11 -9°; C9-N10-C11-C12 -161°; hydrogen bond N10-H···N1 2.04 Å | 0.039
3: H21-N1-C2-C3 -65°; N1-C2-C3-N4 125°; N5-C6-O7-H25 0°; C8-C9-N10-C11 -8°; C9-N10-C11-C12 -158°; hydrogen bond N10-H···N1 2.08 Å | 0.062
4: H21-N1-C2-C3 50°; N1-C2-C3-N4 100°; N5-C6-O7-H25 0°; C8-C9-N10-C11 -13°; C9-N10-C11-C12 -73°; N10 on C11 equatorial; S15 on C14 equatorial | 0.114
5: H21-N1-C2-C3 -66°; N1-C2-C3-N4 126°; N5-C6-O7-H25 180°; C8-C9-N10-C11 -9°; C9-N10-C11-C12 -155°; N10 on C11 equatorial; S15 on C14 equatorial; hydrogen bond N10-H···N1 2.06 Å | 0.258

**NCc1nnc2c(n1)CC[C@@H]2OC(F)(F)F**

1: H17-N1-C2-C3 -63°; N1-C2-C3-N4 126°; C10-C11-O12-C13 98°; C11-O12-C13-F14 -58° | 0.000
2: H17-N1-C2-C3 -55°; N1-C2-C3-N4 -124°; C10-C11-O12-C13 156°; C11-O12-C13-F14 -179° | 0.015
3: H17-N1-C2-C3 -63°; N1-C2-C3-N4 124°; C10-C11-O12-C13 174°; C11-O12-C13-F14 -48° | 0.022
4: H17-N1-C2-C3 58°; N1-C2-C3-N4 139°; C10-C11-O12-C13 98°; C11-O12-C13-F14 -57° | 0.026
5: H17-N1-C2-C3 63°; N1-C2-C3-N4 -118°; C10-C11-O12-C13 96°; C11-O12-C13-F14 -176° | 0.027